## Reaction enthalpies from bond strengths, computed (isolated molecules, 298.15 K, bond dissociation enthalpies in kcal/mol, ±0.5 kcal/mol)

CC(C)C1CN(C(C)C)CCO1 + hydrogen peroxide, OO -> CC(C)C1CN(O)CCO1 + 2-propanol, CC(C)O
Broken: N-C in CC(C)C1CN(C(C)C)CCO1 78.3, O-O in hydrogen peroxide, OO 50.1
Formed: N-O in CC(C)C1CN(O)CCO1 62.8, C-O in 2-propanol, CC(C)O 95.4
ΔH = 128.4 - 158.2 = -29.8 kcal/mol

CC(=O)NC(C)(C)CCl + methane, C -> acetone, CC(C)=O + CC(C)(N)CCl
Broken: C-N in CC(=O)NC(C)(C)CCl 96.3, C-H in methane, C 104.7
Formed: C-C in acetone, CC(C)=O 84.2, N-H in CC(C)(N)CCl 101.6
ΔH = 201.0 - 185.8 = 15.2 kcal/mol